**Computed vibrations of CN(C)NC(=O)NO, C3H9N3O2 (gas phase, harmonic)**

Harmonic vibrations (cm^-1): 74, 113, 154, 220, 256, 277, 328, 368, 413, 423, 456, 537, 541, 652, 730, 766, 907, 994, 1044, 1088, 1121, 1126, 1194, 1265, 1291, 1309, 1427, 1442, 1462, 1477, 1493, 1499, 1512, 1516, 1559, 1763, 2973, 2977, 3099, 3103, 3147, 3156, 3496, 3599, 3616
Zero-point energy: 88.6 kcal/mol
Entropy at 298.15 K (vibrations below 60 cm^-1 counted as 60): 383.0 J/(mol K)
Rotational constants (GHz): 3.929, 1.204, 1.113